## Enthalpies of isomers of C8H16N2O2S (computed, isolated molecules, 298.15 K, ±1 kJ/mol)

isomer: ΔH relative to the lowest isomer listed (kJ/mol)
NC[C@H]1NCO[C@@H]2OCSCC[C@H]21: 29.5
NC[C@H]1NCO[C@H]2OCSCC[C@H]21: 14.4
NC[C@H]1NCO[C@@H]2OCSCC[C@@H]21: 0.0
NC[C@H]1NCO[C@H]2OCSCC[C@@H]21: 0.0